Calculated forces (±0.00018 hartree/bohr), one bond to hydrogen stretched or pressed. Atoms in the order of the SMILES, hydrogens last

molecule,bond,relaxed length (bohr),length (bohr),"force on H, away from its neighbour (hartree/bohr)",energy above the relaxed shape (hartree)
C=CC[C@@H](C=O)/C=C\Cl,C5–H16,2.086,2.503,-0.0680,0.0176